# Electron affinities of radicals (calculated, gas phase, 298.15 K, from a machine-learned potential, ±2 kJ/mol)

radical,anion,electron affinity (kJ/mol)
CSC([S])NC(=O)c1ccccc1,CSC([S-])NC(=O)c1ccccc1,263.6
CSC(S)[N]C(=O)c1ccccc1,CSC(S)[N-]C(=O)c1ccccc1,335.0
N#C[C](CN)NC(=O)c1ccccc1,N#C[C-](CN)NC(=O)c1ccccc1,177.8
N#CC(CN)[N]C(=O)c1ccccc1,N#CC(CN)[N-]C(=O)c1ccccc1,360.0
N#C[C](NC(=O)c1ccccc1)C(N)=O,N#C[C-](NC(=O)c1ccccc1)C(N)=O,237.7
N#CC([N]C(=O)c1ccccc1)C(N)=O,N#CC([N-]C(=O)c1ccccc1)C(N)=O,395.0
N#CC(NC(=O)c1ccccc1)C([NH])=O,N#CC(NC(=O)c1ccccc1)C([NH-])=O,390.8
N#C[C](NC(=O)c1ccccc1)C1CC1,N#C[C-](NC(=O)c1ccccc1)C1CC1,172.4
N#CC([N]C(=O)c1ccccc1)C1CC1,N#CC([N-]C(=O)c1ccccc1)C1CC1,346.7
N#CC([N]C(=O)c1ccccc1)[N+](=O)[O-],N#CC([N-]C(=O)c1ccccc1)[N+](=O)[O-],419.5
N#C[C](NC(=O)c1ccccc1)c1ccccc1,N#C[C-](NC(=O)c1ccccc1)c1ccccc1,226.6
N#CC([N]C(=O)c1ccccc1)c1ccccc1,N#CC([N-]C(=O)c1ccccc1)c1ccccc1,354.7
N#C[C](O)NC(=O)c1ccccc1,N#C[C-](O)NC(=O)c1ccccc1,141.1
N#CC([O])NC(=O)c1ccccc1,N#CC([O-])NC(=O)c1ccccc1,348.7
N#CC(O)[N]C(=O)c1ccccc1,N#CC(O)[N-]C(=O)c1ccccc1,384.6
N#C[CH]NC(=O)c1ccccc1,N#C[CH-]NC(=O)c1ccccc1,164.4
N#CC[N]C(=O)c1ccccc1,N#CC[N-]C(=O)c1ccccc1,348.1